Conformers (calculated, gas phase, atoms numbered as in the SMILES, hydrogens last, machine-learned potential, ±0.004 eV):

**C#CCC(=O)[C@@H](O)c1ccc(C)cc1**

conformer,shape,relative energy (eV)
1,C2-C3-C4-O5 130°; C3-C4-C6-O7 178°; C4-C6-O7-H19 1°; C4-C6-C8-C9 96°; hydrogen bond O7-H···O5 1.98 Å,0.000
2,C2-C3-C4-O5 132°; C3-C4-C6-O7 178°; C4-C6-O7-H19 0°; C4-C6-C8-C9 101°; hydrogen bond O7-H···O5 1.98 Å,0.000
3,C2-C3-C4-O5 132°; C3-C4-C6-O7 178°; C4-C6-O7-H19 0°; C4-C6-C8-C9 100°; hydrogen bond O7-H···O5 1.98 Å,0.002
4,C2-C3-C4-O5 15°; C3-C4-C6-O7 -177°; C4-C6-O7-H19 -6°; C4-C6-C8-C9 102°; hydrogen bond O7-H···O5 1.98 Å,0.052
5,C2-C3-C4-O5 15°; C3-C4-C6-O7 -176°; C4-C6-O7-H19 -7°; C4-C6-C8-C9 -75°; hydrogen bond O7-H···O5 1.98 Å,0.054

**CO[C@@]1(NN)[C@@H]2CC[C@@H]2[C@@]1(O)Oc1cc(P(C)C)ccc1N**

conformer,shape,relative energy (eV)
1,C1-O2-C3-N4 -63°; O2-C3-N4-N5 -37°; C3-N4-N5-H27 -95°; C9-C10-O11-H35 -103°; C9-C10-O12-C13 163°; hydrogen bond N5-H···O2 2.21 Å,0.000
2,C1-O2-C3-N4 59°; O2-C3-N4-N5 44°; C3-N4-N5-H27 -23°; C9-C10-O11-H35 43°; C9-C10-O12-C13 -58°; hydrogen bond N5-H···O2 2.25 Å,0.004
3,C1-O2-C3-N4 62°; O2-C3-N4-N5 -78°; C3-N4-N5-H27 -155°; C9-C10-O11-H35 -137°; C9-C10-O12-C13 -51°,0.015
4,C1-O2-C3-N4 -60°; O2-C3-N4-N5 -74°; C3-N4-N5-H27 156°; C9-C10-O11-H35 -157°; C9-C10-O12-C13 -23°; hydrogen bond N22-H···O11 2.04 Å,0.047
5,C1-O2-C3-N4 46°; O2-C3-N4-N5 47°; C3-N4-N5-H27 -19°; C9-C10-O11-H35 57°; C9-C10-O12-C13 168°,0.112

**C=C[C@@]1(N)N[C@@H](Cl)C[C@@H]1/N=N/c1cc2cnccc2o1**

conformer,shape,relative energy (eV)
1,C1-C2-C3-N4 10°; C2-C3-N4-H24 -178°; C8-C9-N10-N11 129°; N10-N11-C12-C13 -3°,0.000
2,C1-C2-C3-N4 108°; C2-C3-N4-H24 -61°; C8-C9-N10-N11 124°; N10-N11-C12-C13 -180°,0.013
3,C1-C2-C3-N4 -1°; C2-C3-N4-H24 63°; C8-C9-N10-N11 109°; N10-N11-C12-C13 5°,0.039
4,C1-C2-C3-N4 116°; C2-C3-N4-H24 -59°; C8-C9-N10-N11 111°; N10-N11-C12-C13 179°,0.041
5,C1-C2-C3-N4 -148°; C2-C3-N4-H24 60°; C8-C9-N10-N11 108°; N10-N11-C12-C13 -180°,0.051

**C=C[C@@]1(N)N[C@H](Cl)C[C@@H]1/N=N/c1cc2cnccc2o1**

conformer,shape,relative energy (eV)
1,C1-C2-C3-N4 -4°; C2-C3-N4-H24 -70°; C8-C9-N10-N11 120°; N10-N11-C12-C13 2°,0.000
2,C1-C2-C3-N4 -135°; C2-C3-N4-H24 57°; C8-C9-N10-N11 120°; N10-N11-C12-C13 -3°,0.009
3,C1-C2-C3-N4 -5°; C2-C3-N4-H24 -177°; C8-C9-N10-N11 126°; N10-N11-C12-C13 -1°,0.020
4,C1-C2-C3-N4 100°; C2-C3-N4-H24 -173°; C8-C9-N10-N11 127°; N10-N11-C12-C13 180°,0.032